Calculated tautomers (gas phase, 298.15 K, machine-learned potential, ±0.5 kcal/mol):

| tautomer A | tautomer B | ΔH (A to B) (kcal/mol) | ΔG (A to B) (kcal/mol) |
| --- | --- | --- | --- |
| CC(=O)NCSCC(C)(C)C | CC(O)=NCSCC(C)(C)C | 12.8 | 13.5 |
| CC(=O)NCSCC(C)(C)C | C=C(O)NCSCC(C)(C)C | 25.7 | 26.3 |